Bond lengths and angles (calculated, isolated molecules, atoms numbered as in the SMILES, hydrogens last)

**CC(=O)N[C@H]1C[C@@H](NC(=O)N2CCCCC2)CCC[C@H]1C**

bond	length (Å)
C1-C2	1.507
C2=O3	1.227
C2-N4	1.347
N4-C5	1.458
C5-C6	1.536
C6-C7	1.530
C7-N8	1.461
N8-C9	1.370
C9=O10	1.225
C9-N11	1.385
N11-C12	1.458
C12-C13	1.519
C13-C14	1.523
C14-C15	1.522
C15-C16	1.522
C7-C17	1.531
C17-C18	1.528
C18-C19	1.528
C19-C20	1.530
C20-C21	1.526
C20-C5	1.534
C16-N11	1.457

angle	value (degrees)
C1-C2-O3	121.7
C1-C2-N4	116.0
O3-C2-N4	122.3
C2-N4-C5	123.5
N4-C5-C6	114.4
N4-C5-C20	109.7
C6-C5-C20	112.6
C5-C6-C7	118.7
C6-C7-N8	109.2
C6-C7-C17	115.4
N8-C7-C17	110.5
C7-N8-C9	118.6
N8-C9-O10	121.4
N8-C9-N11	116.4

**CS[C@H]1CCc2c(csc2C)NC1**

bond	length (Å)
C1-S2	1.801
S2-C3	1.816
C3-C4	1.526
C4-C5	1.531
C5-C6	1.497
C6:C7	1.431
C7:C8	1.368
C8:S9	1.713
S9:C10	1.718
C10-C11	1.498
C7-N12	1.406
N12-C13	1.465
C13-C3	1.525
C10:C6	1.370

angle	value (degrees)
C1-S2-C3	100.6
S2-C3-C4	106.8
S2-C3-C13	110.1
C4-C3-C13	114.1
C3-C4-C5	113.9
C4-C5-C6	114.8
C5-C6-C7	123.3
C5-C6-C10	124.6
C7-C6-C10	112.0
C6-C7-C8	112.9
C6-C7-N12	121.6
C8-C7-N12	125.5
C7-C8-S9	111.2
C8-S9-C10	92.4